Geometry (calculated, gas phase, Å, at the energy minimum)

30
C11H18O
H 0.772 3.930 0.663
H -1.069 -5.386 0.165
H 0.836 1.807 2.057
H 1.460 1.878 -0.448
O -0.522 -0.482 -1.393
H -2.182 0.858 0.009
C -0.156 -3.628 -0.550
H -0.402 0.564 1.831
H 0.691 -2.375 -2.042
H -0.836 2.125 2.521
C -0.505 2.195 0.389
H 1.760 -3.675 -1.474
H -2.618 2.394 0.768
C -0.260 3.702 0.392
H 2.420 -2.434 0.458
C 1.656 -1.998 -0.176
C -0.197 -4.932 -0.283
H -2.206 2.333 -0.950
C -0.206 1.635 1.778
C 1.366 -0.703 0.021
H -0.456 4.130 -0.591
H -0.916 4.193 1.112
C -1.964 1.924 0.032
C 0.434 1.573 -0.668
C 0.353 0.065 -0.742
H -1.001 -2.992 -0.314
C 1.024 -2.931 -1.167
H 0.639 -5.579 -0.515
H 1.926 -0.152 0.766
H 0.159 1.961 -1.650

Structure: C=CC/C=C\C(=O)CC(C)(C)C

18
C7H9FO
H 2.324 2.606 -2.298
F -3.022 -1.349 1.972
H 1.705 -0.947 -1.539
C -0.303 -0.608 -0.941
H 1.046 1.818 -0.371
H -2.265 0.183 3.038
H -1.424 -1.373 3.198
H -2.249 -0.835 -0.196
C -1.225 -0.584 0.035
H -0.652 -0.841 -1.941
C 2.145 1.552 -2.141
O 0.081 0.294 1.825
H 2.558 0.863 -2.866
C 1.452 1.117 -1.090
C 1.167 -0.334 -0.816
C -0.922 -0.279 1.442
H 1.510 -0.581 0.187
C -1.924 -0.701 2.503

Structure: C=CC/C=C\C(=O)CF

25
C9H13NO2
H -0.098 0.759 -5.216
C -0.453 -0.111 -4.682
H 0.145 0.294 -1.456
H -0.295 -2.687 -0.967
H 1.054 1.223 0.826
C 0.204 1.814 3.359
C -0.059 -0.577 0.555
H -0.016 0.548 5.115
N 0.040 0.713 2.587
H -1.087 -2.302 -3.391
C -0.002 -0.635 -0.921
C 0.140 1.590 4.848
O 0.393 2.917 2.872
H 1.070 1.942 5.289
H -1.465 -0.439 -4.883
H 0.579 -2.803 -3.274
H -0.101 -0.203 2.978
H -0.669 2.192 5.254
C -0.100 -1.974 -3.054
H 1.330 -0.401 -3.633
H -0.675 1.454 0.759
O -0.224 -1.556 1.259
C 0.103 0.797 1.159
C 0.323 -0.758 -3.816
C -0.138 -1.797 -1.567

Structure: C=CC/C=C/C(=O)CNC(C)=O

25
C9H13NO2
C -0.451 -4.280 -2.241
O -0.709 -0.044 -0.341
H -2.569 3.495 1.519
H -1.311 1.763 0.736
C -0.376 -3.081 -1.668
C -1.719 4.027 1.939
H -1.521 4.913 1.337
C 1.495 -0.876 0.007
H 1.112 -2.323 -2.989
C 0.642 1.184 1.182
H 0.914 0.755 2.152
N -0.509 2.029 1.283
H 1.519 1.747 0.848
H -1.953 4.355 2.948
C 1.589 -1.758 -0.998
C -0.466 3.189 1.982
H 2.308 -0.802 0.719
H 2.474 -2.385 -1.022
H 0.187 -4.547 -3.073
H -1.158 -5.022 -1.899
C 0.372 0.057 0.211
C 0.587 -2.005 -2.088
H 0.035 -1.092 -2.300
O 0.532 3.532 2.594
H -1.023 -2.829 -0.836

Structure: C=CC/C=C\C(=O)CNC(C)=O

24
C9H12O3
C 2.894 -1.539 -0.199
H 3.115 -0.593 1.780
O -1.281 -0.820 -1.132
H -5.526 0.055 0.388
C -1.284 1.286 -0.012
H 2.960 -2.561 0.185
H -1.171 1.359 1.071
C 1.454 -1.258 -0.505
H 0.922 -1.998 -1.093
H 4.954 0.254 -0.517
C -4.850 0.599 -0.262
H -0.774 2.127 -0.481
H 4.956 0.886 1.219
C -3.473 0.584 0.323
H -5.189 1.623 -0.395
C 4.529 0.227 0.478
H -4.816 0.128 -1.242
C 3.522 -0.592 0.775
C -0.652 -0.009 -0.490
H 3.456 -1.537 -1.137
H 1.242 0.607 0.464
O -3.121 -0.029 1.295
C 0.773 -0.175 -0.121
O -2.641 1.377 -0.392

Structure: C=CC/C=C/C(=O)COC(C)=O

24
C8H12O3S
H -1.712 -1.337 -3.894
H -2.886 -2.119 -1.940
H 2.366 0.656 1.914
C 1.601 0.274 1.243
O 1.067 -1.553 3.004
C -1.358 -1.060 -2.908
C 0.426 0.018 -1.520
H 0.670 1.031 3.975
H 2.014 -0.528 0.634
C -0.133 -0.184 -2.887
C 1.018 1.427 0.444
C -0.169 0.706 3.368
H 0.190 2.113 -1.419
H -0.361 0.781 -3.345
H -0.927 0.227 3.984
O 0.954 2.524 0.969
C -2.012 -1.493 -1.831
H 0.727 -0.880 -0.994
H 0.633 -0.649 -3.515
S 0.379 -0.545 2.255
O -0.720 -0.909 1.406
C 0.526 1.211 -0.922
H -1.703 -1.244 -0.824
H -0.590 1.533 2.805

Structure: C=CC/C=C/C(=O)CS(C)(=O)=O